**Proton affinities of CSC(=Cc1nnc[nH]1)C1CCCC1 (computed, gas phase, 298.15 K, ±0.6 kcal/mol)**

{"ion_formed": "CSC(=Cc1[nH]cn[nH+]1)C1CCCC1", "atom": "N", "proton_affinity_kcal_per_mol": 233.9}
{"ion_formed": "CSC(=Cc1n[nH+]c[nH]1)C1CCCC1", "atom": "N", "proton_affinity_kcal_per_mol": 231.1}